Molecules in contact, computed (gas phase, best geometry found, against the relaxed molecules far apart, machine-learned potential, ±0.004 eV)

| pair | binding energy (eV) | closest contact |
| --- | --- | --- |
| OCC=S with CNC | 0.326 | H···N 1.82 Å |
| [SiH3]C/C=C/CCl with OC=O | 0.225 | C···H 2.31 Å |